**Calculated reaction thermochemistry (gas phase, 298.15 K, machine-learned potential, ±0.04 eV)**

reaction: type, ΔH (eV), ΔG (eV), log10 K
C#Cc1cc(C)cnc1OC(F)(F)F + C → C#C + Cc1cnc(OC(F)(F)F)c(C)c1: exchange of groups with methane, 0.229, 0.223, -3.8
C#Cc1cc(C)cnc1OC(F)(F)F + ClCl → C#Cc1cc(CCl)cnc1OC(F)(F)F + Cl: chlorination of a saturated carbon, -1.130, -1.084, 18.3